Conformers (calculated, gas phase, atoms numbered as in the SMILES, hydrogens last, from a machine-learned potential, ±0.4 kJ/mol):

**c1cc(CC[C@@H]2CO2)ccn1**

conformer  shape                                                 ΔE (kJ/mol)
1          C2-C3-C4-C5 80°; C3-C4-C5-C6 62°; C4-C5-C6-C7 139°    0.0
2          C2-C3-C4-C5 89°; C3-C4-C5-C6 -179°; C4-C5-C6-C7 142°  1.3
3          C2-C3-C4-C5 74°; C3-C4-C5-C6 64°; C4-C5-C6-C7 -94°    2.0
4          C2-C3-C4-C5 104°; C3-C4-C5-C6 -61°; C4-C5-C6-C7 -90°  4.3
5          C2-C3-C4-C5 91°; C3-C4-C5-C6 -179°; C4-C5-C6-C7 -93°  4.4

**COc1[nH]nc([C@@H](N)S)c1C(C)=O**

conformer  shape                                                                                                                          ΔE (kJ/mol)
1          C1-O2-C3-N4 0°; N5-C6-C7-N8 123°; C6-C7-N8-H19 68°; C6-C7-S9-H21 -70°; C6-C10-C11-C12 -179°; hydrogen bond N8-H···O13 2.11 Å   0.0
2          C1-O2-C3-N4 0°; N5-C6-C7-N8 -22°; C6-C7-N8-H19 48°; C6-C7-S9-H21 77°; C6-C10-C11-C12 -177°                                     6.3
3          C1-O2-C3-N4 84°; N5-C6-C7-N8 122°; C6-C7-N8-H19 68°; C6-C7-S9-H21 -71°; C6-C10-C11-C12 177°; hydrogen bond N8-H···O13 2.12 Å   6.5
4          C1-O2-C3-N4 0°; N5-C6-C7-N8 121°; C6-C7-N8-H19 -56°; C6-C7-S9-H21 -70°; C6-C10-C11-C12 -178°; hydrogen bond N8-H···O13 2.17 Å  9.9
5          C1-O2-C3-N4 2°; N5-C6-C7-N8 -106°; C6-C7-N8-H19 170°; C6-C7-S9-H21 -53°; C6-C10-C11-C12 176°; hydrogen bond N8-H···O13 2.24 Å  14.0

**c1ncc2c(n1)CCCC2**

conformer  shape                    ΔE (kJ/mol)
1          differs in other angles  0.0
2          differs in other angles  13.3

**OCc1cccc(/C=N\O)c1**

conformer  shape                                                                       ΔE (kJ/mol)
1          H12-O1-C2-C3 58°; O1-C2-C3-C4 47°; C6-C7-C8-N9 -180°; C8-N9-O10-H19 -180°   0.0
2          H12-O1-C2-C3 -58°; O1-C2-C3-C4 137°; C6-C7-C8-N9 -3°; C8-N9-O10-H19 -179°   0.6
3          H12-O1-C2-C3 53°; O1-C2-C3-C4 -125°; C6-C7-C8-N9 -177°; C8-N9-O10-H19 180°  1.8
4          H12-O1-C2-C3 -175°; O1-C2-C3-C4 16°; C6-C7-C8-N9 -179°; C8-N9-O10-H19 180°  3.3
5          H12-O1-C2-C3 178°; O1-C2-C3-C4 180°; C6-C7-C8-N9 0°; C8-N9-O10-H19 -180°    3.5

**CCCC(=N)OCF**

conformer  shape                                                                     ΔE (kJ/mol)
1          C1-C2-C3-C4 -59°; C2-C3-C4-N5 116°; C3-C4-O6-C7 174°; C4-O6-C7-F8 -82°    0.0
2          C1-C2-C3-C4 -61°; C2-C3-C4-N5 121°; C3-C4-O6-C7 -180°; C4-O6-C7-F8 -180°  3.8
3          C1-C2-C3-C4 179°; C2-C3-C4-N5 114°; C3-C4-O6-C7 179°; C4-O6-C7-F8 -179°   5.0

**N#CC[C@@H]1CSC[C@@H](Cl)[C@H]1Cl**

conformer  shape                                                                      ΔE (kJ/mol)
1          C2-C3-C4-C5 -66°; C3 on C4 axial; Cl9 on C8 equatorial; Cl11 on C10 axial  0.0
2          C2-C3-C4-C5 73°; C3 on C4 axial; Cl9 on C8 equatorial; Cl11 on C10 axial   14.2
3          C2-C3-C4-C5 -64°                                                           18.0
4          C2-C3-C4-C5 59°                                                            21.3
5          C2-C3-C4-C5 62°                                                            23.7